## Geometry, calculated (gas phase, Å, at the energy minimum)

18
C7H8N2S
C 0.1953 -0.4903 0.0594
H -1.9403 1.1603 0.4490
H -1.3348 -1.4306 -1.0428
C -0.8493 0.4350 -1.9896
N 3.4113 1.9114 2.4369
C 1.9220 0.1591 1.2495
N 0.7879 0.5453 0.5777
C -2.1979 0.1546 0.1216
H 3.0302 -1.6836 1.7090
H -0.0613 0.0189 -2.6158
H -2.3693 -0.4595 1.0045
H -3.1219 0.1998 -0.4530
C 2.1999 -1.1793 1.2468
H -0.5615 1.4452 -1.7035
H -1.7658 0.4857 -2.5759
C 2.7355 1.1394 1.9011
S 0.9927 -1.9970 0.3654
C -1.0725 -0.4143 -0.7401
SMILES: CC(C)c1nc(C#N)cs1

20
C7H8F3NS
C 0.5050 -2.4666 0.4191
C 0.4029 1.7508 -1.7130
C -0.1989 -0.3377 -0.5216
H -1.1002 0.3346 -2.3038
H 0.7421 -3.4908 0.6446
H 0.0295 2.5526 -2.3486
C -0.7247 0.7767 -1.3779
F 0.4747 -0.9087 3.4773
N 0.3121 -0.1655 0.6628
H 1.2188 1.2493 -2.2313
F 2.4203 -0.6269 2.6096
C -1.8730 1.4875 -0.6651
H -1.5174 1.9204 0.2684
S -0.2199 -1.9858 -1.0506
H -2.6844 0.7981 -0.4355
C 0.7066 -1.3640 1.1900
H 0.7973 2.1868 -0.7965
H -2.2654 2.2861 -1.2936
C 1.3177 -1.3762 2.5542
F 1.6567 -2.6206 2.9114
SMILES: CC(C)c1nc(C(F)(F)F)cs1

24
C9H13NS
C 1.1961 0.3166 2.1902
S -0.0309 1.5122 2.1754
C 1.4595 -2.7209 -0.0489
C 2.3765 -1.7731 -0.7564
C -1.1762 2.2224 -1.4101
H -1.9995 2.6924 -1.9473
C 2.0337 -1.5397 0.6931
H -2.3738 -0.2494 -0.9905
C 1.1432 -0.4190 1.0416
N 0.1513 -0.0461 0.1622
H -3.5972 1.0291 -0.9374
H -2.0890 2.3813 0.5254
C -2.7760 0.5659 -0.3909
H 3.3786 -2.1013 -0.9860
C -1.6819 1.5937 -0.1130
H 0.4101 -2.6632 -0.2940
H -3.1686 0.1477 0.5349
H -0.7377 1.4546 -2.0460
C -0.5420 0.9535 0.6254
H 1.9262 -1.0936 -1.4634
H 1.8318 -3.6997 0.2115
H -0.4163 2.9771 -1.2117
H 2.8063 -1.7483 1.4186
H 1.8763 0.2077 3.0173
SMILES: CC(C)c1nc(C2CC2)cs1

21
C7H11NOS
H -0.3476 -1.9655 2.0153
H 1.0632 2.2202 1.5584
C 0.1093 -0.6786 -0.3698
N 0.3410 0.5398 0.0271
H -2.2684 -0.8887 -1.6990
H 3.0705 0.3441 -1.8990
H -3.2261 -1.4698 -0.3308
H -2.4865 0.1368 -0.2776
C -1.0945 -1.4802 0.0333
C -1.2257 -1.5173 1.5531
H 2.8959 2.6486 -0.5108
H -1.3360 -0.5060 1.9411
H 1.2020 3.1363 -0.6452
S 1.2924 -1.2984 -1.4635
C 1.4959 1.0365 -0.5324
C 1.8882 2.4322 -0.1639
C -2.3477 -0.8902 -0.6127
O 1.8801 2.6150 1.2392
H -2.1021 -2.0976 1.8387
H -0.9543 -2.4984 -0.3367
C 2.1504 0.1814 -1.3651
SMILES: CC(C)c1nc(CO)cs1

30
C13H15NS
C 1.6436 0.7288 -1.3533
H -4.9293 0.1817 1.9702
H 1.2738 1.4822 -3.9564
C 0.0400 1.2120 0.4031
C 1.9843 0.6701 -3.8078
H -3.3457 -0.5803 0.2370
H 3.1767 1.7444 -2.3847
C -3.4931 0.0650 3.5615
C 2.6717 0.7776 -2.4468
C -1.7018 -0.8076 1.5930
C -3.0179 -0.4882 1.2646
H -4.1852 0.3988 4.3214
C -0.7250 -1.2282 0.5311
N 1.0060 -0.3499 -1.0022
S 1.1701 2.1447 -0.4840
C -2.1814 -0.2516 3.9002
C 0.0935 -0.0883 -0.0036
H 3.2059 -1.3042 -2.2950
C -1.2943 -0.6849 2.9213
H 1.4446 -0.2738 -3.8743
C 3.6992 -0.3345 -2.2622
H 4.4435 -0.2929 -3.0569
H -0.0408 -1.9832 0.9235
H 2.7227 0.7053 -4.6084
C -3.9102 -0.0569 2.2408
H -1.2506 -1.6924 -0.3053
H -1.8505 -0.1633 4.9255
H -0.5859 1.6439 1.1646
H 4.2096 -0.2454 -1.3043
H -0.2736 -0.9290 3.1874
SMILES: CC(C)c1nc(Cc2ccccc2)cs1

19
C6H8N2O2S
H 0.4387 1.8072 -1.4995
H -3.3290 0.2394 1.6857
N -1.5920 -1.9311 2.2098
H 1.8747 1.9006 0.5335
H 0.0959 -0.3470 -2.6991
H 1.2946 -1.1173 -1.6562
N -0.2820 -0.6604 0.6055
C -0.3354 0.4255 -0.1114
H 2.3530 0.2214 0.2694
C -2.3749 0.1790 1.1953
C -1.4227 -0.7842 1.3266
O -2.6459 -1.9814 2.8340
C 2.0351 1.1371 -0.2264
H 2.8328 1.4706 -0.8888
C 0.9974 -0.1746 -2.1129
H 1.7893 0.1533 -2.7849
O -0.6921 -2.7469 2.2670
C 0.7623 0.8757 -1.0292
S -1.7999 1.3331 0.0813
SMILES: CC(C)c1nc([N+](=O)[O-])cs1